Vibrations, calculated (isolated molecules, harmonic)

c1nnn(CO[C@@H]2CCC[C@@H]3C[C@@H]4CCC[C@@H]4CC[C@@H]32)n1, C16H26N4O

Vibrational wavenumbers, cm⁻¹: 22, 46, 48, 66, 84, 115, 125, 145, 195, 197, 244, 264, 271, 284, 306, 317, 346, 377, 388, 418, 439, 476, 514, 526, 545, 566, 591, 607, 642, 693, 722, 731, 776, 778, 834, 858, 873, 876, 899, 901, 907, 934, 938, 952, 967, 972, 993, 1000, 1019, 1026, 1038, 1040, 1045, 1052, 1061, 1087, 1092, 1114, 1122, 1123, 1149, 1155, 1156, 1168, 1185, 1203, 1211, 1217, 1222, 1246, 1253, 1258, 1259, 1268, 1288, 1298, 1311, 1313, 1323, 1330, 1338, 1346, 1349, 1352, 1354, 1360, 1368, 1370, 1376, 1381, 1382, 1385, 1391, 1399, 1408, 1421, 1430, 1434, 1482, 1490, 1491, 1492, 1495, 1495, 1496, 1503, 1510, 1512, 1525, 2978, 2992, 3008, 3016, 3018, 3018, 3022, 3024, 3028, 3032, 3036, 3043, 3050, 3056, 3061, 3063, 3066, 3069, 3080, 3089, 3091, 3094, 3098, 3101, 3158, 3290
Zero-point energy: 263.5 kcal/mol
Entropy at 298.15 K (vibrations below 60 cm^-1 counted as 60): 565.6 J/(mol K)
Rotational constants (GHz): 0.391, 0.299, 0.205

NC[C@@H]1CN(c2ccccc2)CCO1, C11H16N2O

Vibrational wavenumbers, cm⁻¹: 47, 69, 94, 137, 152, 202, 251, 262, 290, 313, 352, 394, 417, 440, 486, 507, 544, 563, 625, 651, 707, 772, 783, 830, 840, 869, 904, 920, 936, 979, 984, 994, 998, 1014, 1052, 1074, 1088, 1104, 1108, 1128, 1149, 1173, 1173, 1204, 1208, 1223, 1247, 1264, 1280, 1309, 1333, 1341, 1364, 1368, 1383, 1397, 1417, 1428, 1457, 1487, 1488, 1498, 1502, 1509, 1537, 1629, 1652, 1653, 2952, 2954, 2989, 3010, 3012, 3074, 3090, 3113, 3120, 3180, 3186, 3198, 3208, 3216, 3511, 3598
Zero-point energy: 164.3 kcal/mol
Entropy at 298.15 K (vibrations below 60 cm^-1 counted as 60): 459.2 J/(mol K)
Rotational constants (GHz): 1.782, 0.345, 0.301